Enthalpies of isomers, computed (gas phase, 298.15 K)

**C11H19BrO (±0.2 kcal/mol)**

{"isomer": "CCO[C@]12CC[C@H](Br)[C@@H]1C[C@@H](C)C2", "enthalpy_above_the_lowest_of_these_kcal_per_mol": 11.2}
{"isomer": "CCO[C@]12CC[C@H](Br)[C@@H]1C[C@H](C)C2", "enthalpy_above_the_lowest_of_these_kcal_per_mol": 10.9}
{"isomer": "CCO[C@]12CC[C@H](Br)[C@H]1C[C@@H](C)C2", "enthalpy_above_the_lowest_of_these_kcal_per_mol": 0.3}
{"isomer": "CCO[C@]12CC[C@H](Br)[C@H]1C[C@H](C)C2", "enthalpy_above_the_lowest_of_these_kcal_per_mol": 0.0}

**C10H9NO2S (±0.2 kcal/mol)**

{"isomer": "O/N=C(\\Cc1cccs1)c1ccco1", "enthalpy_above_the_lowest_of_these_kcal_per_mol": 0.8}
{"isomer": "O/N=C(/Cc1cccs1)c1ccco1", "enthalpy_above_the_lowest_of_these_kcal_per_mol": 0.0}

**C6H6N2O3S (±0.2 kcal/mol)**

{"isomer": "O=[N+]([O-])/C(Cc1cccs1)=N\\O", "enthalpy_above_the_lowest_of_these_kcal_per_mol": 1.3}
{"isomer": "O=[N+]([O-])/C(Cc1cccs1)=N/O", "enthalpy_above_the_lowest_of_these_kcal_per_mol": 0.0}

**C11H14BrN3O2 (±0.7 kcal/mol)**

{"isomer": "C=C[C@](Br)(C(=O)C=O)C(C)(C)c1nnc(C)[nH]1", "enthalpy_above_the_lowest_of_these_kcal_per_mol": 2.5}
{"isomer": "Br[C@H]1CCC[C@H]1/C=N\\[C@H]1OCNc2ocnc21", "enthalpy_above_the_lowest_of_these_kcal_per_mol": 0.0}

**C13H7N9O2 (±1 kcal/mol)**

{"isomer": "C#Cc1nc(C(=O)c2nnn[nH]2)c(C#Cc2nnon2)cc1CN", "enthalpy_above_the_lowest_of_these_kcal_per_mol": 74.9}
{"isomer": "N#Cc1ccc(C(=O)Oc2c[nH]nc2/N=N/c2ccnnn2)nc1", "enthalpy_above_the_lowest_of_these_kcal_per_mol": 0.0}

**C9H7F3N2S (±0.7 kcal/mol)**

{"isomer": "CSc1ccc2nc(C(F)(F)F)[nH]c2c1", "enthalpy_above_the_lowest_of_these_kcal_per_mol": 7.6}
{"isomer": "CSc1nc2ccc(C(F)(F)F)cc2[nH]1", "enthalpy_above_the_lowest_of_these_kcal_per_mol": 0.0}

**C6H7NO4 (±0.2 kcal/mol)**

{"isomer": "NC(=O)[C@H]1C(=O)OC[C@H]1C=O", "enthalpy_above_the_lowest_of_these_kcal_per_mol": 1.9}
{"isomer": "NC(=O)[C@H]1C(=O)OC[C@@H]1C=O", "enthalpy_above_the_lowest_of_these_kcal_per_mol": 0.0}

**C10H18FNO6S (±0.3 kcal/mol)**

{"isomer": "COC(=O)CO[C@]1(F)C[C@H](O)[C@H](C)[C@H](S(N)(=O)=O)C1", "enthalpy_above_the_lowest_of_these_kcal_per_mol": 4.4}
{"isomer": "COC(=O)CO[C@]1(F)C[C@H](O)[C@@H](C)[C@H](S(N)(=O)=O)C1", "enthalpy_above_the_lowest_of_these_kcal_per_mol": 2.9}
{"isomer": "COC(=O)CO[C@]1(F)C[C@H](O)[C@H](C)[C@@H](S(N)(=O)=O)C1", "enthalpy_above_the_lowest_of_these_kcal_per_mol": 0.9}
{"isomer": "COC(=O)CO[C@]1(F)C[C@H](O)[C@@H](C)[C@@H](S(N)(=O)=O)C1", "enthalpy_above_the_lowest_of_these_kcal_per_mol": 0.0}